Calculated conformers (gas phase, atoms numbered as in the SMILES, hydrogens last, ±0.1 kcal/mol)

C#CCC(=O)/C=C\[C@H](O)c1ccc([N+](=O)[O-])cc1:

conformer: shape | energy above the lowest (kcal/mol)
1: C2-C3-C4-O5 -139°; C3-C4-C6-C7 -163°; C6-C7-C8-O9 -75°; C7-C8-O9-H25 71°; C7-C8-C10-C11 117°; hydrogen bond O9-H···O5 2.00 Å | 0.00
2: C2-C3-C4-O5 131°; C3-C4-C6-C7 -161°; C6-C7-C8-O9 -72°; C7-C8-O9-H25 72°; C7-C8-C10-C11 119°; hydrogen bond O9-H···O5 1.97 Å | 0.17
3: C2-C3-C4-O5 -130°; C3-C4-C6-C7 167°; C6-C7-C8-O9 -147°; C7-C8-O9-H25 179°; C7-C8-C10-C11 -104° | 0.86
4: C2-C3-C4-O5 -4°; C3-C4-C6-C7 -162°; C6-C7-C8-O9 -72°; C7-C8-O9-H25 72°; C7-C8-C10-C11 119°; hydrogen bond O9-H···O5 1.97 Å | 0.95
5: C2-C3-C4-O5 131°; C3-C4-C6-C7 155°; C6-C7-C8-O9 67°; C7-C8-O9-H25 -64°; C7-C8-C10-C11 -30°; hydrogen bond O9-H···O5 1.90 Å | 1.04

C=C(C)c1cnco1:

1: C1-C2-C4-C5 -179° | 0.00
2: C1-C2-C4-C5 0° | 1.80